# Geometry (calculated, gas phase, Å, at the energy minimum)

## CC(C)[C@H]1CCC[C@H](S(=O)(=O)[C@@H](C=O)/N=C/c2cnon2)CC1, C15H23N3O4S

Rotational constants (GHz): 0.345, 0.125, 0.105

46
C15H23N3O4S
C 1.756 -3.990 -1.091
C 2.743 -2.830 -0.994
C 3.639 -3.005 0.228
C 2.063 -1.446 -1.014
C 1.598 -1.097 -2.427
C 0.946 0.273 -2.600
C -0.456 0.363 -1.997
C -0.522 0.701 -0.500
S -0.568 2.485 -0.354
O 0.705 3.046 -0.717
O -1.766 2.966 -0.981
C -0.745 2.773 1.431
C -0.765 4.292 1.621
O -1.680 4.878 2.132
N -1.839 2.043 2.003
C -3.023 2.435 1.720
C -4.140 1.705 2.305
C -4.135 0.601 3.201
N -5.361 0.265 3.461
O -6.143 1.139 2.744
N -5.381 2.016 2.039
C 0.588 0.124 0.378
C 0.958 -1.325 0.040
H 1.095 -3.898 -1.952
H 1.138 -4.054 -0.195
H 2.293 -4.934 -1.186
H 3.388 -2.866 -1.878
H 3.060 -3.017 1.152
H 4.371 -2.200 0.299
H 4.181 -3.949 0.174
H 2.837 -0.717 -0.743
H 0.893 -1.858 -2.776
H 2.467 -1.157 -3.087
H 0.858 0.471 -3.669
H 1.585 1.061 -2.197
H -1.060 1.093 -2.538
H -0.961 -0.596 -2.130
H -1.498 0.400 -0.114
H 0.198 2.416 1.853
H 0.142 4.803 1.267
H -3.265 3.262 1.059
H -3.301 0.081 3.636
H 1.481 0.747 0.291
H 0.256 0.178 1.416
H 1.302 -1.800 0.960
H 0.069 -1.878 -0.274

## CC(C)[C@H]1CCC[C@H](S(=O)(=O)[C@@H](C=O)/N=C\c2cnon2)CC1, C15H23N3O4S

Rotational constants (GHz): 0.518, 0.108, 0.105

46
C15H23N3O4S
C -2.447 4.324 -2.127
C -2.124 3.454 -0.916
C -1.046 4.123 -0.068
C -1.782 2.010 -1.332
C -0.411 1.880 -2.021
C 0.777 1.502 -1.131
C 0.958 -0.005 -0.944
C -0.089 -0.646 -0.042
S 0.120 -2.422 -0.002
O 0.003 -2.961 -1.328
O -0.702 -2.951 1.053
C 1.831 -2.722 0.522
C 2.822 -2.581 -0.631
O 3.903 -2.074 -0.498
N 2.167 -1.862 1.618
C 2.250 -2.317 2.804
C 2.010 -3.687 3.295
C 1.052 -4.690 2.966
N 1.239 -5.717 3.742
O 2.291 -5.382 4.554
N 2.744 -4.133 4.283
C -1.553 -0.392 -0.415
C -1.969 1.058 -0.150
H -3.255 3.893 -2.718
H -2.751 5.322 -1.814
H -1.578 4.437 -2.778
H -3.033 3.392 -0.308
H -0.125 4.258 -0.638
H -1.379 5.111 0.250
H -0.808 3.552 0.829
H -2.534 1.727 -2.076
H -0.188 2.820 -2.528
H -0.479 1.133 -2.816
H 0.714 1.992 -0.158
H 1.690 1.875 -1.597
H 1.943 -0.179 -0.509
H 0.932 -0.489 -1.924
H 0.074 -0.343 0.996
H 1.790 -3.798 0.743
H 2.482 -3.027 -1.577
H 2.558 -1.616 3.573
H 0.248 -4.660 2.250
H -2.176 -1.058 0.182
H -1.716 -0.656 -1.463
H -3.026 1.074 0.121
H -1.431 1.429 0.726

## CC(=O)Nc1nc(N(C)c2cnsc2)cc2ncnnc12, C12H11N7OS

Rotational constants (GHz): 0.447, 0.203, 0.142

32
C12H11N7OS
C 0.103 4.071 2.127
C 0.010 2.612 1.753
O -0.136 1.731 2.566
N 0.079 2.405 0.384
C -0.040 1.224 -0.319
N -0.005 0.067 0.270
C -0.143 -1.068 -0.478
N -0.136 -2.237 0.231
C -0.425 -3.472 -0.478
C 0.322 -2.350 1.563
C 0.989 -3.521 2.025
N 1.356 -3.532 3.290
S 0.921 -2.104 3.975
C 0.213 -1.439 2.589
C -0.289 -1.060 -1.863
C -0.310 0.181 -2.505
N -0.428 0.300 -3.854
C -0.424 1.534 -4.300
N -0.320 2.690 -3.590
N -0.201 2.581 -2.291
C -0.191 1.360 -1.743
H 0.338 4.144 3.183
H 0.859 4.589 1.539
H -0.859 4.549 1.944
H 0.094 3.220 -0.214
H -1.281 -3.322 -1.132
H -0.683 -4.237 0.247
H 0.421 -3.816 -1.077
H 1.222 -4.384 1.418
H -0.195 -0.442 2.570
H -0.346 -1.953 -2.461
H -0.514 1.680 -5.368

## COc1ccc(/C=C/C(=O)OCS)cc1, C11H12O3S

Rotational constants (GHz): 2.466, 0.146, 0.142

27
C11H12O3S
C 2.193 -1.251 -4.918
O 2.030 -0.069 -4.157
C 1.399 -0.188 -2.963
C 0.897 -1.380 -2.452
C 0.268 -1.375 -1.209
C 0.126 -0.208 -0.462
C -0.551 -0.272 0.827
C -0.786 0.748 1.666
C -1.499 0.501 2.926
O -1.901 -0.567 3.324
O -1.664 1.653 3.616
C -2.338 1.508 4.864
S -1.307 0.847 6.182
C 0.643 0.983 -0.999
C 1.268 0.995 -2.227
H 2.783 -1.990 -4.374
H 1.228 -1.682 -5.188
H 2.723 -0.955 -5.818
H 0.984 -2.305 -2.999
H -0.123 -2.303 -0.814
H -0.910 -1.248 1.135
H -0.479 1.764 1.468
H -2.617 2.513 5.158
H -3.216 0.884 4.736
H -1.373 -0.422 5.769
H 0.554 1.908 -0.447
H 1.667 1.909 -2.644

## COC(=O)c1cnc(C(C)=O)nc1, C8H8N2O3

Rotational constants (GHz): 2.702, 0.373, 0.329

21
C8H8N2O3
C -1.262 -2.171 3.659
O -1.050 -1.753 2.303
C -0.316 -0.642 2.177
O 0.142 -0.024 3.104
C -0.132 -0.257 0.755
C 0.598 0.885 0.448
N 0.795 1.276 -0.810
C 0.251 0.510 -1.759
C 0.476 0.955 -3.195
C 1.291 2.201 -3.399
O 0.009 0.316 -4.105
N -0.464 -0.602 -1.578
C -0.650 -0.978 -0.317
H -1.854 -3.076 3.593
H -1.793 -1.399 4.208
H -0.309 -2.365 4.143
H 1.026 1.487 1.238
H 1.376 2.388 -4.464
H 0.819 3.044 -2.898
H 2.275 2.085 -2.949
H -1.226 -1.878 -0.151